## Calculated heats of reaction (gas phase, 298.15 K, from a machine-learned potential, ±0.9 kcal/mol)

reaction: type | heat of reaction (kcal/mol) | Gibbs energy of reaction (kcal/mol)
O=C(CC1CO1)C(O)c1ccc([N+](=O)[O-])cc1 + O = O=[N+]([O-])c1ccc(C(O)C(O)(O)CC2CO2)cc1: hydration of the carbonyl group | -7.7 | 4.6
O=C(CC1CO1)C(O)c1ccc([N+](=O)[O-])cc1 + ClCl = O=C(C(O)c1ccc([N+](=O)[O-])cc1)C(Cl)C1CO1 + Cl: chlorination of a saturated carbon | -24.1 | -23.2
O=C(CC1CO1)C(O)c1ccc([N+](=O)[O-])cc1 + O[N+](=O)[O-] = O=C(CC1CO1)C(O)c1ccc([N+](=O)[O-])cc1[N+](=O)[O-] + O: nitration of the aromatic ring with nitric acid | -23.7 | -21.4
O=C(CC1CO1)C(O)c1ccc([N+](=O)[O-])cc1 + O = O=C(CC(O)CO)C(O)c1ccc([N+](=O)[O-])cc1: opening of the epoxide with water | -23.1 | -11.7
O=C(CC1CO1)C(O)c1ccc([N+](=O)[O-])cc1 + [H][H] = O=[N+]([O-])c1ccc(C(O)C(O)CC2CO2)cc1: hydrogenation of the C=O bond | -15.7 | -6.2
O=C(CC1CO1)C(O)c1ccc([N+](=O)[O-])cc1 = O=C(CC1CO1)C(=O)c1ccc([N+](=O)[O-])cc1 + [H][H]: loss of hydrogen from the alcohol | 21.1 | 12.2
O=C(CC1CO1)C(O)c1ccc([N+](=O)[O-])cc1 + NO = O=[N+]([O-])c1ccc(C(O)C(CC2CO2)=NO)cc1 + O: oxime formation | -11.4 | -9.2
O=C(CC1CO1)C(O)c1ccc([N+](=O)[O-])cc1 + O[N+](=O)[O-] = O=C(CC1CO1)C(O)c1ccc([N+](=O)[O-])c([N+](=O)[O-])c1 + O: nitration of the aromatic ring with nitric acid | -20.1 | -17.9